Reaction thermochemistry, calculated (isolated molecules, 298.15 K, ±2 kJ/mol):

reaction                                                    ΔH (kJ/mol)  Gibbs energy of reaction (kJ/mol)
NCC(Br)CB(O)O ⇌ NCC=CB(O)O + hydrogen bromide, Br           74           27
OB(O)C(O)CF ⇌ OB(O)C=CF + water, O                          25           -21
OB(O)CC(F)Br ⇌ OB(O)C=CF + hydrogen bromide, Br             59           15
OB(O)C(Br)C([SiH3])Br ⇌ OB(O)C=C[SiH3] + bromine, BrBr      113          63
OB(O)CC([SiH3])Cl ⇌ OB(O)C=C[SiH3] + hydrogen chloride, Cl  56           9